Calculated torsional energies (gas phase, the rest relaxed at each angle, atoms numbered as in the SMILES, hydrogens last, machine-learned potential, ±0.4 kJ/mol)

C[Si](C)(C)C[SiH3]

C1-Si2-C5-Si6 angle (degrees)	relative energy (kJ/mol)
-150	1.8
-120	5.5
-90	1.8
-60	0.0
-30	1.8
0	5.4
30	1.8
60	0.0
90	1.8
120	5.5
150	1.8
180	0.0

NC(=O)N1C=CNC=C1

N1-C2-N4-C5 angle (degrees)	relative energy (kJ/mol)
-150	7.7
-120	28.3
-90	40.8
-60	19.0
-30	2.9
0	0.3
30	2.9
60	19.0
90	40.8
120	28.3
150	7.7
180	5.9

C[S@@](=O)/C=C/C[SiH3]

C4-C5-C6-Si7 angle (degrees)	relative energy (kJ/mol)
-150	8.0
-120	1.0
-90	0.8
-60	5.4
-30	7.5
0	6.7
30	7.8
60	5.9
90	1.2
120	1.3
150	8.3
180	14.9

CO[C@@H]1CC1=O

C1-O2-C3-C4 angle (degrees)	relative energy (kJ/mol)
-150	12.7
-120	9.7
-90	2.0
-60	4.8
-30	16.1
0	17.1
30	10.2
60	7.3
90	9.2
120	4.8
150	0.0
180	5.1

C#CCc1ccncc1

C2-C3-C4-C5 angle (degrees)	relative energy (kJ/mol)
-150	0.8
-120	2.4
-90	3.2
-60	2.4
-30	0.7
0	0.0
30	0.7
60	2.4
90	3.2
120	2.4
150	0.8
180	0.0